Conformers, computed (gas phase, atoms numbered as in the SMILES, hydrogens last, machine-learned potential, ±0.4 kJ/mol)

CC(C)(C)C/C=C\C(=O)CC(N)=O

conformer: shape, ΔE (kJ/mol)
- 1: C1-C2-C5-C6 64°; C2-C5-C6-C7 -107°; C6-C7-C8-O9 15°; C7-C8-C10-C11 -144°; C8-C10-C11-N12 -41°; hydrogen bond N12-H···O9 1.99 Å, 0.00
- 2: C1-C2-C5-C6 65°; C2-C5-C6-C7 -107°; C6-C7-C8-O9 15°; C7-C8-C10-C11 -133°; C8-C10-C11-N12 -46°; hydrogen bond N12-H···O9 2.02 Å, 0.02
- 3: C1-C2-C5-C6 -64°; C2-C5-C6-C7 105°; C6-C7-C8-O9 -10°; C7-C8-C10-C11 169°; C8-C10-C11-N12 22°; hydrogen bond N12-H···O9 1.94 Å, 0.23
- 4: C1-C2-C5-C6 64°; C2-C5-C6-C7 163°; C6-C7-C8-O9 11°; C7-C8-C10-C11 164°; C8-C10-C11-N12 27°; hydrogen bond N12-H···O9 1.94 Å, 2.67

NC[C@H]1CCC[C@@H]1[N+](=O)[O-]

- 1: H11-N1-C2-C3 82°; N1-C2-C3-C4 -60°; C6-C7-N8-O9 -26°, 0.00
- 2: H11-N1-C2-C3 174°; N1-C2-C3-C4 -178°; C6-C7-N8-O9 -82°, 2.38
- 3: H11-N1-C2-C3 148°; N1-C2-C3-C4 -65°; C6-C7-N8-O9 -34°, 3.90
- 4: H11-N1-C2-C3 71°; N1-C2-C3-C4 174°; C6-C7-N8-O9 -48°, 6.07
- 5: H11-N1-C2-C3 -69°; N1-C2-C3-C4 -61°; C6-C7-N8-O9 -35°, 7.50

FC(F)(F)/C=N/CC1CCC1

- 1: F1-C2-C5-N6 -117°; C5-N6-C7-C8 117°; N6-C7-C8-C9 -175°, 0.00
- 2: F1-C2-C5-N6 -121°; C5-N6-C7-C8 125°; N6-C7-C8-C9 -53°, 1.43
- 3: F1-C2-C5-N6 -112°; C5-N6-C7-C8 129°; N6-C7-C8-C9 -52°, 1.70
- 4: F1-C2-C5-N6 -123°; C5-N6-C7-C8 -119°; N6-C7-C8-C9 -169°, 1.81

FC(F)(F)/C=N\CC1CCC1

- 1: F1-C2-C5-N6 178°; C5-N6-C7-C8 124°; N6-C7-C8-C9 -177°, 0.00
- 2: F1-C2-C5-N6 178°; C5-N6-C7-C8 -121°; N6-C7-C8-C9 -52°, 1.71
- 3: F1-C2-C5-N6 -60°; C5-N6-C7-C8 -124°; N6-C7-C8-C9 73°, 1.85
- 4: F1-C2-C5-N6 -64°; C5-N6-C7-C8 -111°; N6-C7-C8-C9 -166°, 3.58